**Computed electron affinities of radicals (gas phase, 298.15 K, ±2 kJ/mol)**

| radical | anion | electron affinity (kJ/mol) |
| --- | --- | --- |
| COC([O])(CC(C)C)c1ccccc1 | COC([O-])(CC(C)C)c1ccccc1 | 268.3 |